## Computed isomers (gas phase, 298.15 K)

### C6H12O (±0.17 kcal/mol)

| isomer | ΔH relative to the lowest isomer listed (kcal/mol) |
| --- | --- |
| CCC/C=C/CO | 0.0 |
| CCC/C=C\CO | 1.6 |

### C14H20O (±0.7 kcal/mol)

| isomer | ΔH relative to the lowest isomer listed (kcal/mol) |
| --- | --- |
| Cc1ccc([C@@H]2CC[C@@H](CCO)C2)cc1 | 0.0 |
| CC(C)(C)[C@@H]1C[C@H](c2ccccc2)CO1 | 1.3 |
| CCOc1cccc2c1CCCCCC2 | 2.9 |
| c1occ2c1CCC[C@@H]1CCCC[C@@H]1C2 | 8.4 |
| C=C[C@H](C[C@H](C=C)C(C)C)c1ccco1 | 40.7 |

### C10H13ClN6O3S4 (±0.3 kcal/mol)

| isomer | ΔH relative to the lowest isomer listed (kcal/mol) |
| --- | --- |
| O=S(=O)(NC[C@@H](NC[C@]1(Cl)CCSS1)c1ccon1)c1nnsn1 | 0.0 |
| O=S(=O)(NC[C@@H](NC[C@@]1(Cl)CCSS1)c1ccon1)c1nnsn1 | 5.3 |

### C18H25N3O (±0.3 kcal/mol)

| isomer | ΔH relative to the lowest isomer listed (kcal/mol) |
| --- | --- |
| C[C@@H]1CCC[C@@H]2C[C@@H](Oc3cccc(NN)c3)CC[C@]21C#N | 0.0 |
| C[C@@H]1CCC[C@@H]2C[C@H](Oc3cccc(NN)c3)CC[C@]21C#N | 0.9 |
| C[C@@H]1CCC[C@@H]2C[C@@H](Oc3cccc(NN)c3)CC[C@@]21C#N | 4.4 |
| C[C@@H]1CCC[C@@H]2C[C@H](Oc3cccc(NN)c3)CC[C@@]21C#N | 9.6 |